## Computed binding of pairs of molecules (isolated molecules, best geometry found, against the relaxed molecules far apart, from a machine-learned potential, ±0.1 kcal/mol)

pair: interaction energy (kcal/mol)
O=S=O with CC(C)C: -1.9
CS[C@@H](C)C=O with C=C: -2.5
C#CCC#C with c1ccsc1: -3.9
[C-]#[N+]CC(F)F with ClC(Cl)Cl: -4.0
CO[C@@H](O)CS with CBr: -4.0
CCO with O=S=O: -5.7
Cc1ccccc1 with NC(N)=O: -5.9
C=O with Oc1ccccc1: -6.8
CC[N+](C)(C)[O-] with C1CCOC1: -6.9
CSSCC=O with c1cc[nH]c1: -7.2
C#C[C@@H](O)CC with CNC: -9.2
CO[C@@](C)(O)F with O=c1cccc[nH]1: -14.6

17
O=S=O and CC(C)C, interaction energy -1.9 kcal/mol
O -3.075 1.577 0.771
S -2.924 0.469 1.663
O -1.893 0.509 2.655
C 0.879 0.416 -1.644
C 0.294 0.116 -0.271
C 1.380 0.117 0.797
C -0.444 -1.217 -0.285
H 1.610 -0.347 -1.920
H 1.385 1.381 -1.653
H 0.105 0.431 -2.411
H -0.420 0.908 -0.029
H 2.110 -0.670 0.596
H 0.958 -0.059 1.786
H 1.909 1.069 0.818
H -1.271 -1.209 -0.996
H 0.234 -2.022 -0.577
H -0.836 -1.470 0.701

20
CS[C@@H](C)C=O and C=C, interaction energy -2.5 kcal/mol
C -1.851 -1.634 -0.977
S -0.319 -0.682 -0.957
C -0.370 0.010 0.727
C -1.612 0.817 1.039
C -0.169 -1.178 1.630
O -1.040 -1.655 2.319
H -1.813 -2.245 -1.875
H -1.919 -2.283 -0.106
H -2.719 -0.983 -1.026
H 0.532 0.625 0.759
H -1.730 1.621 0.317
H -1.535 1.245 2.038
H -2.499 0.188 1.024
H 0.832 -1.636 1.576
C 2.350 1.849 -1.210
C 3.054 0.749 -0.949
H 2.746 2.833 -1.003
H 1.361 1.792 -1.645
H 2.657 -0.235 -1.162
H 4.045 0.802 -0.521

18
C#CCC#C and c1ccsc1, interaction energy -3.9 kcal/mol
C -2.831 1.434 -0.546
C -2.222 0.419 -0.324
C -1.487 -0.821 -0.068
C -1.232 -1.046 1.357
C -1.018 -1.243 2.525
H -3.371 2.327 -0.737
H -0.534 -0.793 -0.601
H -2.054 -1.663 -0.468
H -0.836 -1.414 3.557
C 2.180 -0.441 -0.042
C 1.580 0.792 0.340
C 1.101 1.490 -0.731
S 1.374 0.658 -2.201
C 2.139 -0.643 -1.392
H 2.613 -1.144 0.653
H 1.493 1.133 1.359
H 0.585 2.435 -0.732
H 2.519 -1.481 -1.952